**Geometry of CCOc1cccc(OC(C)(C)C)c1, C12H18O2 (computed, isolated molecules, Å, at the energy minimum)**

Rotational constants (GHz): 1.141, 0.389, 0.314

32
C12H18O2
C -0.423 0.264 2.269
H -0.597 1.130 2.889
H 1.731 -5.010 -1.157
O 0.343 -3.107 -0.026
C -0.547 -2.123 1.896
H 1.693 -4.331 -2.789
H -0.832 -3.116 2.209
C -0.221 2.484 -0.133
H -1.206 3.289 1.610
O 0.670 1.646 0.647
C -0.587 1.806 -1.444
H -1.162 0.897 -1.271
C -0.804 -1.012 2.682
C 1.028 -2.986 -1.263
H 0.039 4.448 -0.975
C 0.608 3.729 -0.386
H -1.299 -1.139 3.635
H 1.023 -0.541 -0.681
H 0.312 1.552 -2.005
H 1.516 3.469 -0.928
H -2.071 1.938 0.858
C 0.112 -1.965 0.675
H 0.460 -2.338 -1.937
C 1.168 -4.374 -1.836
H 2.008 -2.530 -1.097
H -1.193 2.480 -2.048
H 0.189 -4.819 -1.998
H 0.888 4.190 0.559
C -1.473 2.826 0.660
H -2.083 3.529 0.092
C 0.215 0.412 1.047
C 0.495 -0.698 0.246